# Calculated conformers (gas phase, atoms numbered as in the SMILES, hydrogens last, ±0.004 eV)

## CC(C)(C)c1ncnn1Cc1nn[nH]n1

conformer: shape | relative energy (eV)
- 1: C1-C2-C5-N6 -7°; N8-N9-C10-C11 81°; N9-C10-C11-N12 -170° | 0.000
- 2: C1-C2-C5-N6 -121°; N8-N9-C10-C11 66°; N9-C10-C11-N12 57° | 0.001
- 3: C1-C2-C5-N6 -5°; N8-N9-C10-C11 70°; N9-C10-C11-N12 48° | 0.003
- 4: C1-C2-C5-N6 29°; N8-N9-C10-C11 106°; N9-C10-C11-N12 130° | 0.013
- 5: C1-C2-C5-N6 168°; N8-N9-C10-C11 84°; N9-C10-C11-N12 63° | 0.018

## CC(C)(C)c1ncnnc1CSc1c[nH]cc1/N=C/c1ccno1

- 1: C1-C2-C5-N6 122°; N9-C10-C11-S12 63°; C10-C11-S12-C13 70°; C11-S12-C13-C14 94°; C16-C17-N18-C19 146° | 0.000
- 2: C1-C2-C5-N6 1°; N9-C10-C11-S12 65°; C10-C11-S12-C13 65°; C11-S12-C13-C14 95°; C16-C17-N18-C19 153° | 0.014
- 3: C1-C2-C5-N6 57°; N9-C10-C11-S12 76°; C10-C11-S12-C13 56°; C11-S12-C13-C14 96°; C16-C17-N18-C19 157° | 0.058
- 4: C1-C2-C5-N6 38°; N9-C10-C11-S12 101°; C10-C11-S12-C13 -174°; C11-S12-C13-C14 90°; C16-C17-N18-C19 146° | 0.065
- 5: C1-C2-C5-N6 77°; N9-C10-C11-S12 -100°; C10-C11-S12-C13 170°; C11-S12-C13-C14 110°; C16-C17-N18-C19 166° | 0.133

## CC(C)(C)c1ncnnc1CSc1c[nH]cc1/N=C\c1ccno1

- 1: C1-C2-C5-N6 113°; N9-C10-C11-S12 89°; C10-C11-S12-C13 -67°; C11-S12-C13-C14 101°; C16-C17-N18-C19 -62° | 0.000
- 2: C1-C2-C5-N6 -119°; N9-C10-C11-S12 -66°; C10-C11-S12-C13 -63°; C11-S12-C13-C14 -102°; C16-C17-N18-C19 -113° | 0.008
- 3: C1-C2-C5-N6 -124°; N9-C10-C11-S12 88°; C10-C11-S12-C13 -69°; C11-S12-C13-C14 104°; C16-C17-N18-C19 115° | 0.043
- 4: C1-C2-C5-N6 179°; N9-C10-C11-S12 78°; C10-C11-S12-C13 52°; C11-S12-C13-C14 103°; C16-C17-N18-C19 116° | 0.050
- 5: C1-C2-C5-N6 114°; N9-C10-C11-S12 81°; C10-C11-S12-C13 -172°; C11-S12-C13-C14 115°; C16-C17-N18-C19 110° | 0.075